**Computed geometry (isolated molecules, Å, at the energy minimum)**

**O=C[C@H]1CS[C@H](NO)C[C@]2(O[C@@]3(O)CCCNC3)CCC[C@H]12, C15H26N2O4S**

48
O=C[C@H]1CS[C@H](NO)C[C@]2(O[C@@]3(O)CCCNC3)CCC[C@H]12 C15H26N2O4S
O 3.4262 1.5511 -2.1310
C 3.6384 1.2373 -0.9868
C 2.8058 0.2673 -0.1718
C 2.4571 0.9326 1.1647
S 2.4392 -0.2295 2.5464
C 0.9030 -1.1979 2.2701
N 0.8549 -2.2504 3.2631
O 0.7275 -1.7034 4.5715
C 0.7858 -1.8272 0.8895
C 0.4202 -0.8696 -0.2627
O -0.3923 0.1452 0.3452
C -1.4105 0.8424 -0.3244
O -0.9993 1.2394 -1.6149
C -2.7226 0.0572 -0.3858
C -3.8524 0.9445 -0.9098
C -3.9358 2.2533 -0.1397
N -2.6278 2.9080 -0.1703
C -1.6327 2.0972 0.5174
C -0.2374 -1.6791 -1.3892
C 0.9401 -2.3834 -2.0575
C 2.0882 -1.3547 -1.9948
C 1.6392 -0.2635 -0.9985
H 4.5019 1.6658 -0.4415
H 3.4978 -0.5502 0.0675
H 3.2291 1.6534 1.4426
H 1.5063 1.4579 1.1113
H 0.0535 -0.5485 2.4549
H 1.7314 -2.7678 3.2555
H 1.4020 -1.0138 4.6528
H 1.7058 -2.3638 0.6449
H -0.0118 -2.5684 0.9799
H -1.4169 2.1013 -1.7542
H -2.6101 -0.8188 -1.0183
H -2.9495 -0.2849 0.6267
H -3.6790 1.1646 -1.9643
H -4.8024 0.4147 -0.8386
H -4.6692 2.9172 -0.5947
H -4.2549 2.0503 0.8929
H -2.6788 3.8283 0.2425
H -0.6906 2.6407 0.5736
H -1.9363 1.7981 1.5285
H -0.6949 -0.9912 -2.0972
H -0.9964 -2.3657 -1.0160
H 0.7058 -2.6857 -3.0760
H 1.2038 -3.2867 -1.5071
H 2.2889 -0.9105 -2.9671
H 3.0151 -1.8271 -1.6648
H 1.2346 0.5740 -1.5648

Rotational constants (GHz): 0.307, 0.212, 0.172

**O=C[C@H]1CS[C@H](NO)C[C@]2(O[C@@]3(O)CCCNC3)CCC[C@@H]12, C15H26N2O4S**

48
O=C[C@H]1CS[C@H](NO)C[C@]2(O[C@@]3(O)CCCNC3)CCC[C@@H]12 C15H26N2O4S
O -2.0832 -2.2018 1.6526
C -2.4355 -1.1996 1.0675
C -2.2083 0.2130 1.5526
C -1.3715 0.2066 2.8425
S -0.3401 1.6575 3.1401
C 1.0507 1.2020 2.0267
N 2.2942 1.8012 2.4673
O 2.1233 3.2292 2.5240
C 0.7998 1.5536 0.5716
C -0.3296 0.8413 -0.1690
O -0.3051 -0.6012 -0.2518
C 0.7443 -1.5358 -0.0592
O 0.8415 -1.9080 1.2937
C 0.3359 -2.7235 -0.9267
C 0.4520 -2.3777 -2.4072
C 1.8416 -1.8481 -2.7307
N 2.1490 -0.7092 -1.8668
C 2.1474 -1.1068 -0.4693
C -0.4180 1.4110 -1.6130
C -1.7858 2.0894 -1.7315
C -2.6512 1.2842 -0.7704
C -1.7239 1.1516 0.4399
H -3.0201 -1.2902 0.1392
H -3.2183 0.5713 1.7945
H -2.0271 0.1251 3.7079
H -0.7253 -0.6664 2.8610
H 1.1879 0.1269 2.1470
H 2.4267 1.5467 3.4411
H 2.8362 3.5484 1.9677
H 0.5542 2.6164 0.5199
H 1.7291 1.4293 0.0169
H -0.0103 -2.2868 1.5479
H -0.6808 -3.0186 -0.6638
H 1.0030 -3.5513 -0.6779
H -0.2902 -1.6206 -2.6598
H 0.2469 -3.2597 -3.0152
H 1.8910 -1.5197 -3.7684
H 2.5713 -2.6624 -2.5995
H 3.0547 -0.3320 -2.1089
H 2.7837 -1.9817 -0.2739
H 2.5119 -0.3019 0.1610
H -0.3444 0.5732 -2.3010
H 0.4110 2.0812 -1.8347
H -1.7330 3.1255 -1.3899
H -2.1606 2.0962 -2.7537
H -2.8721 0.3108 -1.2120
H -3.5959 1.7659 -0.5172
H -1.6569 2.1454 0.8887

Rotational constants (GHz): 0.347, 0.243, 0.218

**O=C[C@H]1CS[C@H](NO)C[C@@]2(O[C@]3(O)CCCNC3)CCC[C@H]12, C15H26N2O4S**

48
O=C[C@H]1CS[C@H](NO)C[C@@]2(O[C@]3(O)CCCNC3)CCC[C@H]12 C15H26N2O4S
O -1.9539 -2.2358 -3.9783
C -2.0984 -1.3363 -3.1865
C -1.2689 -1.1582 -1.9337
C -0.0718 -2.1010 -1.9291
S 1.3395 -1.5451 -2.9179
C 1.9953 -0.1191 -1.9798
N 3.4402 -0.3432 -1.9991
O 4.0583 0.7717 -1.3274
C 1.4202 0.0237 -0.5784
C -0.0055 0.5913 -0.5047
O -0.7164 -0.0390 0.5831
C -0.7555 0.4628 1.9078
O -1.4621 1.6818 1.9714
C 0.6000 0.7050 2.5623
C 1.3509 -0.5923 2.8568
C 0.4611 -1.5996 3.5774
N -0.8001 -1.8510 2.8864
C -1.5226 -0.6109 2.6830
C -0.0139 2.1263 -0.4911
C -1.3889 2.5676 -1.0234
C -2.0555 1.2827 -1.5490
C -0.8906 0.3082 -1.7384
H -2.8927 -0.5859 -3.3425
H -1.9291 -1.4352 -1.1016
H -0.3487 -3.0424 -2.4022
H 0.2433 -2.3174 -0.9121
H 1.8247 0.7873 -2.5620
H 3.6365 -1.1396 -1.3981
H 4.6752 1.0894 -1.9902
H 2.0977 0.6750 -0.0238
H 1.4434 -0.9513 -0.0956
H -2.3583 1.5070 1.6683
H 1.2020 1.3799 1.9560
H 0.3899 1.2236 3.4998
H 1.7089 -1.0400 1.9298
H 2.2326 -0.3693 3.4603
H 0.9830 -2.5473 3.7061
H 0.2145 -1.2283 4.5759
H -0.6119 -2.2699 1.9828
H -2.4557 -0.8134 2.1524
H -1.7698 -0.1909 3.6603
H 0.7780 2.4431 -1.1735
H 0.2137 2.5414 0.4843
H -1.2720 3.2933 -1.8270
H -1.9822 3.0415 -0.2454
H -2.6153 1.4572 -2.4657
H -2.7483 0.8707 -0.8127
H -0.3211 0.6320 -2.6153

Rotational constants (GHz): 0.322, 0.217, 0.186

**O=C[C@H]1CS[C@H](O)C[C@H]1OC(F)(F)F, C7H9F3O3S**

23
O=C[C@H]1CS[C@H](O)C[C@H]1OC(F)(F)F C7H9F3O3S
O -1.4368 0.9463 -2.7973
C -1.3891 0.3228 -1.7661
C -0.0887 -0.2100 -1.1892
C 1.0968 0.6648 -1.5750
S 1.0175 2.3096 -0.8232
C 0.8545 1.7974 0.9052
O 2.0065 1.1420 1.3980
C -0.3123 0.8480 1.1192
C -0.1496 -0.4291 0.3185
O -1.2960 -1.2642 0.6199
C -1.0121 -2.5204 0.9776
F -0.2852 -2.5833 2.0979
F -0.3163 -3.1772 0.0377
F -2.1461 -3.1641 1.1796
H -2.3083 0.0721 -1.2136
H 0.0474 -1.1956 -1.6497
H 1.0936 0.8355 -2.6488
H 2.0322 0.1832 -1.2955
H 0.6712 2.7290 1.4454
H 2.7671 1.6932 1.1973
H -0.3631 0.5895 2.1770
H -1.2403 1.3485 0.8426
H 0.7571 -0.9381 0.6426

Rotational constants (GHz): 0.968, 0.415, 0.333

**O=C[C@H]1CS[C@H]2CN(C(=O)c3c[nH]c(S)n3)CN[C@@H]12, C11H14N4O2S2**

33
O=C[C@H]1CS[C@H]2CN(C(=O)c3c[nH]c(S)n3)CN[C@@H]12 C11H14N4O2S2
O -0.6688 2.3467 -3.2207
C 0.4392 2.2481 -2.7542
C 0.7663 2.4316 -1.2932
C -0.4630 2.6122 -0.4080
S 0.0407 2.1267 1.2758
C 1.6627 1.4691 0.7605
C 2.0293 0.1968 1.5309
N 1.1902 -0.8969 1.0882
C 0.1482 -1.2779 1.8904
O 0.1670 -1.1163 3.1012
C -1.0429 -1.8975 1.2603
C -1.9196 -2.7165 1.9114
N -2.9348 -2.9490 1.0163
C -2.6407 -2.2581 -0.1190
S -3.7061 -2.2916 -1.5053
N -1.5076 -1.6119 -0.0154
C 1.2808 -1.1213 -0.3456
N 0.8354 0.0110 -1.1253
C 1.5405 1.2312 -0.7537
H 1.3051 2.0172 -3.3992
H 1.4147 3.3100 -1.2126
H -0.8101 3.6416 -0.4041
H -1.2825 1.9815 -0.7482
H 2.4277 2.2260 0.9437
H 3.0758 -0.0487 1.3305
H 1.9042 0.3238 2.6024
H -1.9096 -3.1191 2.9065
H -3.7552 -3.5048 1.1760
H -3.0135 -1.3470 -2.1489
H 0.7098 -1.9981 -0.6212
H 2.3353 -1.3003 -0.5702
H -0.1632 0.0988 -0.9610
H 2.5447 1.1824 -1.1882

Rotational constants (GHz): 0.427, 0.265, 0.194

**O=C[C@H]1CS[C@@H]2CN(C(=O)c3c[nH]c(S)n3)CN[C@@H]12, C11H14N4O2S2**

33
O=C[C@H]1CS[C@@H]2CN(C(=O)c3c[nH]c(S)n3)CN[C@@H]12 C11H14N4O2S2
O -1.7071 1.5011 -2.1834
C -2.7943 1.0099 -2.0005
C -3.1786 0.1615 -0.8105
C -3.8731 -1.1270 -1.2696
S -2.5600 -2.3908 -1.5115
C -1.2564 -1.3356 -0.8220
C -0.2281 -2.0233 0.0630
N 0.6444 -0.9805 0.6003
C 1.8171 -0.7632 -0.0720
O 2.1430 -1.4309 -1.0460
C 2.7580 0.2772 0.4109
C 3.8013 0.7242 -0.3510
N 4.4786 1.6147 0.4432
C 3.8301 1.6611 1.6399
S 4.3993 2.6803 2.9429
N 2.7887 0.8710 1.6634
C -0.0740 0.0539 1.3544
N -1.1306 0.7009 0.5935
C -2.0043 -0.3103 0.0301
H -3.6106 1.1771 -2.7282
H -3.8765 0.7645 -0.2208
H -4.5700 -1.4785 -0.5129
H -4.4151 -0.9926 -2.2044
H -0.7267 -0.8315 -1.6310
H -0.7286 -2.5230 0.8959
H 0.3807 -2.7366 -0.4821
H 4.1032 0.4748 -1.3504
H 5.2952 2.1396 0.1884
H 3.3624 2.3690 3.7253
H 0.6325 0.7891 1.7126
H -0.5363 -0.4381 2.2122
H -0.7335 1.2543 -0.1577
H -2.4307 -0.8618 0.8778

Rotational constants (GHz): 0.730, 0.151, 0.143